Computed conformers of CC(=O)O[C@@H](COc1ccccc1)[N+](=O)[O-] (isolated molecules, atoms numbered as in the SMILES, hydrogens last, ±0.4 kJ/mol)

conformer: shape | ΔE (kJ/mol)
- 1: C1-C2-O4-C5 178°; C2-O4-C5-C6 166°; O4-C5-C6-O7 -75°; C5-C6-O7-C8 -77°; C6-O7-C8-C9 -3° | 0.00
- 2: C1-C2-O4-C5 173°; C2-O4-C5-C6 164°; O4-C5-C6-O7 62°; C5-C6-O7-C8 180°; C6-O7-C8-C9 -179° | 0.11
- 3: C1-C2-O4-C5 177°; C2-O4-C5-C6 175°; O4-C5-C6-O7 -179°; C5-C6-O7-C8 -179°; C6-O7-C8-C9 178° | 5.99
- 4: C1-C2-O4-C5 174°; C2-O4-C5-C6 166°; O4-C5-C6-O7 56°; C5-C6-O7-C8 125°; C6-O7-C8-C9 149° | 7.83